**Reaction enthalpies from bond strengths, calculated (gas phase, 298.15 K, bond dissociation enthalpies in kcal/mol, from a machine-learned potential, ±0.4 kcal/mol)**

N#CC1C=N1 + chloromethane (CCl) → methane (C) + N#CC1(Cl)C=N1: ΔH -1.3 kcal/mol
  broken: H-C in N#CC1C=N1 101.0, C-Cl in chloromethane (CCl) 83.6
  formed: H-C in methane (C) 104.7, C-Cl in N#CC1(Cl)C=N1 81.2